Reaction enthalpies from bond strengths, calculated (isolated molecules, 298.15 K, bond dissociation enthalpies in kcal/mol, ±0.5 kcal/mol)

c1nsc2c1CNCS2 + ClCl (chlorine) → Cl (hydrogen chloride) + Clc1nsc2c1CNCS2: ΔH -30.4 kcal/mol
  broken: H-C in c1nsc2c1CNCS2 109.7, Cl-Cl in ClCl (chlorine) 57.8
  formed: H-Cl in Cl (hydrogen chloride) 103.0, C-Cl in Clc1nsc2c1CNCS2 94.9

c1nscc1OCc1nnon1 + [H][H] (hydrogen) → Oc1cnsc1 + Cc1nnon1: ΔH -22.4 kcal/mol
  broken: O-C in c1nscc1OCc1nnon1 52.1, H-H in [H][H] (hydrogen) 104.1
  formed: O-H in Oc1cnsc1 84.5, C-H in Cc1nnon1 94.1